Bond dissociation enthalpy by substituent (computed, isolated molecules, 298.15 K, ±2 kJ/mol):

| substituent | molecule | product | bond dissociation enthalpy (kJ/mol) |
| --- | --- | --- | --- |
| formyl | NC(=O)c1cccc2ccc(C=O)cc12 | NC(=O)c1c[c]cc2ccc(C=O)cc12 + [H] | 473 |
| acetoxy | CC(=O)Oc1ccc2cccc(C(N)=O)c2c1 | CC(=O)Oc1ccc2c[c]cc(C(N)=O)c2c1 + [H] | 474 |
| mercapto | NC(=O)c1cccc2ccc(S)cc12 | NC(=O)c1c[c]cc2ccc(S)cc12 + [H] | 474 |
| nitro | NC(=O)c1cccc2ccc([N+](=O)[O-])cc12 | NC(=O)c1c[c]cc2ccc([N+](=O)[O-])cc12 + [H] | 474 |
| amino | NC(=O)c1cccc2ccc(N)cc12 | NC(=O)c1c[c]cc2ccc(N)cc12 + [H] | 474 |

| substituent | molecule | product | bond dissociation enthalpy (kJ/mol) |
| --- | --- | --- | --- |
| H | CNC(=O)CP(C)(C)=O | CNC(=O)[CH]P(C)(C)=O + [H] | 406 |
| dimethylamino | CN(C)CNC(=O)CP(C)(C)=O | CN(C)CNC(=O)[CH]P(C)(C)=O + [H] | 407 |
| mercapto | CP(C)(=O)CC(=O)NCS | CP(C)(=O)[CH]C(=O)NCS + [H] | 409 |
| bromo | CP(C)(=O)CC(=O)NCBr | CP(C)(=O)[CH]C(=O)NCBr + [H] | 409 |
| hydroxymethyl | CP(C)(=O)CC(=O)NCCO | CP(C)(=O)[CH]C(=O)NCCO + [H] | 415 |

| substituent | molecule | product | bond dissociation enthalpy (kJ/mol) |
| --- | --- | --- | --- |
| 4-chlorophenyl | NCCc1ccc(Cl)cc1 | NC[CH]c1ccc(Cl)cc1 + [H] | 375 |
| cyano | N#CCCN | N#C[CH]CN + [H] | 391 |
| dimethylphosphino | CP(C)CCN | CP(C)[CH]CN + [H] | 400 |
| phosphono | NCCP(=O)(O)O | NC[CH]P(=O)(O)O + [H] | 419 |
| benzyl | NCCCc1ccccc1 | NC[CH]Cc1ccccc1 + [H] | 420 |